Geometry (calculated, gas phase, Å, at the energy minimum)

CS(=O)(=O)CO[SiH2]c1ccc(Cl)cc1, C8H11ClO3SSi:

Rotational constants (GHz): 0.991, 0.234, 0.208

25
C8H11ClO3SSi
C -0.627 -0.149 -1.841
H -1.309 2.613 -2.561
O -1.663 0.330 -1.051
S 0.514 1.155 -2.301
H -0.117 -3.441 2.942
C -0.329 -0.385 1.429
H -1.739 -1.976 1.794
Si -1.562 0.699 0.568
C -0.716 -1.641 1.915
H -1.025 -0.577 -2.760
Cl 2.623 -3.070 3.550
C 1.913 -0.805 2.268
H 2.937 -0.494 2.412
C 0.185 -2.475 2.566
O 1.486 0.583 -3.184
C 1.000 0.016 1.617
C -0.489 2.294 -3.198
H 0.159 3.134 -3.438
H 0.008 -0.884 -1.337
H -2.917 0.412 1.068
H 1.331 0.973 1.239
O 0.925 1.797 -1.081
H -0.846 1.816 -4.105
C 1.494 -2.044 2.736
H -1.237 2.121 0.753

CS(=O)(=O)[SiH2]OCB(O)O, C2H9BO5SSi:

Rotational constants (GHz): 2.001, 0.452, 0.436

19
C2H9BO5SSi
Si -0.019 1.566 0.756
B 0.627 -2.371 1.257
H 1.407 -0.820 -0.136
S 0.023 1.830 -1.433
H 1.902 -0.572 1.534
H -1.457 1.344 -3.145
O -0.062 -0.016 1.113
C 1.073 -0.897 0.901
H -1.670 0.216 -1.776
C -1.532 1.256 -2.062
H 1.219 2.239 1.173
H -2.329 1.890 -1.682
H -1.147 -1.809 1.694
O 1.042 0.938 -1.945
H -1.253 2.180 1.258
O 0.107 3.246 -1.705
O -0.644 -2.628 1.660
O 1.539 -3.368 1.151
H 1.173 -4.223 1.387

CS(=O)(=O)[SiH2]OCS, C2H8O3S2Si:

Rotational constants (GHz): 1.903, 0.855, 0.698

16
C2H8O3S2Si
H 1.076 -1.522 -1.692
H 0.861 -0.556 -3.168
H -1.240 1.889 1.668
H 2.215 0.157 -0.318
H 0.320 1.673 2.516
H -1.317 -2.229 -0.397
H 0.302 1.876 0.737
S 2.104 0.631 -1.567
O 1.032 -0.770 1.347
Si -1.320 -0.760 -0.456
O -0.483 -0.147 -1.703
H -2.649 -0.144 -0.461
O -1.172 -0.770 2.522
S -0.329 -0.279 1.457
C 0.833 -0.534 -2.082
C -0.234 1.483 1.598

CS(=O)(=O)[SiH2]OCc1cccs1, C6H10O3S2Si:

Rotational constants (GHz): 1.358, 0.377, 0.345

22
C6H10O3S2Si
H -1.629 0.152 1.026
H 1.137 -2.900 2.972
C -0.318 3.121 -2.153
H -2.852 0.122 -0.262
H 1.095 -0.382 -1.538
C 0.678 -2.911 1.984
O 0.857 -0.325 1.909
H 1.103 3.834 -0.694
S 1.310 -1.477 1.153
H 0.973 -3.802 1.436
H -0.403 -2.829 2.065
H 0.407 -2.742 -1.403
C -0.139 2.107 -0.078
C -1.785 0.146 -0.052
S -1.493 1.880 -2.235
O 2.726 -1.682 0.950
C -1.132 1.349 -0.639
C 0.326 3.130 -0.948
H -0.170 3.781 -2.990
Si 0.315 -1.398 -0.822
H 0.252 1.909 0.909
O -1.259 -1.082 -0.591